**Enthalpies of isomers, calculated (isolated molecules, 298.15 K, ±0.2 kcal/mol)**

C18H23N2P:

{"isomer": "CP(C)[C@H]1CCCC[C@H]1/C=N\\c1cc2ccccc2cn1", "relative_enthalpy_kcal_per_mol": 3.5}
{"isomer": "CP(C)[C@H]1CCCC[C@@H]1/C=N\\c1cc2ccccc2cn1", "relative_enthalpy_kcal_per_mol": 2.7}
{"isomer": "CP(C)[C@H]1CCCC[C@H]1/C=N/c1cc2ccccc2cn1", "relative_enthalpy_kcal_per_mol": 0.2}
{"isomer": "CP(C)[C@H]1CCCC[C@@H]1/C=N/c1cc2ccccc2cn1", "relative_enthalpy_kcal_per_mol": 0.0}

C14H20O2Si:

{"isomer": "Cc1ccc([C@H]2C(=O)OC[C@H]2[Si](C)(C)C)cc1", "relative_enthalpy_kcal_per_mol": 1.2}
{"isomer": "Cc1ccc([C@H]2C(=O)OC[C@@H]2[Si](C)(C)C)cc1", "relative_enthalpy_kcal_per_mol": 0.0}

C14H16FN3O2S:

{"isomer": "O=S(=O)(Nc1ccc2cccnc2c1)[C@H]1C[C@@H](F)CCN1", "relative_enthalpy_kcal_per_mol": 2.0}
{"isomer": "O=S(=O)(Nc1ccc2cccnc2c1)[C@H]1C[C@H](F)CCN1", "relative_enthalpy_kcal_per_mol": 0.0}

C11H20Si:

{"isomer": "C=C(/C=C\\[Si](C)(C)C)C1CCC1", "relative_enthalpy_kcal_per_mol": 4.4}
{"isomer": "C=C(/C=C/[Si](C)(C)C)C1CCC1", "relative_enthalpy_kcal_per_mol": 0.0}

C6H9ClO2S:

{"isomer": "C=C[C@H](Cl)O/C=C\\[S@](C)=O", "relative_enthalpy_kcal_per_mol": 2.9}
{"isomer": "C=C[C@H](Cl)O/C=C\\[S@@](C)=O", "relative_enthalpy_kcal_per_mol": 2.6}
{"isomer": "C=C[C@H](Cl)O/C=C/[S@@](C)=O", "relative_enthalpy_kcal_per_mol": 0.4}
{"isomer": "C=C[C@H](Cl)O/C=C/[S@](C)=O", "relative_enthalpy_kcal_per_mol": 0.0}

C7H7NOS2:

{"isomer": "O=C(Cc1cccs1)/N=C/S", "relative_enthalpy_kcal_per_mol": 0.5}
{"isomer": "O=C(Cc1cccs1)/N=C\\S", "relative_enthalpy_kcal_per_mol": 0.0}

C15H19N3O4:

{"isomer": "O=C(O)n1ccc(NC(=O)[C@]23CCC[C@H](/C=N/O)[C@@H]2CC3)c1", "relative_enthalpy_kcal_per_mol": 12.2}
{"isomer": "O=C(O)n1ccc(NC(=O)[C@]23CCC[C@@H](/C=N/O)[C@@H]2CC3)c1", "relative_enthalpy_kcal_per_mol": 9.4}
{"isomer": "O=C(O)n1ccc(NC(=O)[C@]23CCC[C@@H](/C=N/O)[C@H]2CC3)c1", "relative_enthalpy_kcal_per_mol": 0.2}
{"isomer": "O=C(O)n1ccc(NC(=O)[C@]23CCC[C@H](/C=N/O)[C@H]2CC3)c1", "relative_enthalpy_kcal_per_mol": 0.0}

C4H7ClOS:

{"isomer": "C[S@](=O)[C@@H]1C[C@@H]1Cl", "relative_enthalpy_kcal_per_mol": 3.4}
{"isomer": "C[S@](=O)[C@H]1C[C@H]1Cl", "relative_enthalpy_kcal_per_mol": 2.9}
{"isomer": "C[S@](=O)[C@H]1C[C@@H]1Cl", "relative_enthalpy_kcal_per_mol": 0.1}
{"isomer": "C[S@](=O)[C@@H]1C[C@H]1Cl", "relative_enthalpy_kcal_per_mol": 0.0}